Computed bonds broken and formed (isolated molecules, 298.15 K, bond dissociation enthalpies in kJ/mol, machine-learned potential, ±2 kJ/mol)

(4-pyridyl)cyclopropane, c1cc(C2CC2)ccn1 + ammonia, N -> Nc1cc(C2CC2)ccn1 + hydrogen, [H][H]
Broken: C-H in (4-pyridyl)cyclopropane, c1cc(C2CC2)ccn1 448.4, N-H in ammonia, N 448.6
Formed: C-N in Nc1cc(C2CC2)ccn1 438.1, H-H in hydrogen, [H][H] 435.4
ΔH = 897.0 - 873.5 = 23.5 kJ/mol

O=[N+]([O-])c1ncco1 + bromine, BrBr -> hydrogen bromide, Br + O=[N+]([O-])c1ncc(Br)o1
Broken: H-C in O=[N+]([O-])c1ncco1 511.4, Br-Br in bromine, BrBr 192.5
Formed: H-Br in hydrogen bromide, Br 364.7, C-Br in O=[N+]([O-])c1ncc(Br)o1 361.1
ΔH = 703.9 - 725.8 = -21.9 kJ/mol